Proton affinities of CN(C)CC(=O)F (computed, gas phase, 298.15 K, from a machine-learned potential, ±0.019 eV)

ion formed: atom; proton affinity (eV)
C[NH+](C)CC(=O)F: N; 9.427